Conformers (calculated, isolated molecules, atoms numbered as in the SMILES, hydrogens last, ±0.1 kcal/mol):

**C[Si](C)(C)c1nc(N)nnc1OB(O)O**

conformer	shape	energy above the lowest (kcal/mol)
1	C1-Si2-C5-N6 119°; N6-C7-N8-H25 164°; N10-C11-O12-B13 -1°; C11-O12-B13-O14 -179°; O12-B13-O14-H27 180°; hydrogen bond O15-H···N10 1.88 Å	0.00
2	C1-Si2-C5-N6 2°; N6-C7-N8-H25 -21°; N10-C11-O12-B13 0°; C11-O12-B13-O14 -1°; O12-B13-O14-H27 0°; hydrogen bond O14-H···N10 1.89 Å	1.89

**C[Si](C)(C)c1nc(NO)c(B(O)O)cc1F**

conformer	shape	energy above the lowest (kcal/mol)
1	C1-Si2-C5-N6 121°; N6-C7-N8-O9 109°; C7-N8-O9-H27 118°; C7-C10-B11-O12 -16°; C10-B11-O12-H28 -1°	0.00
2	C1-Si2-C5-N6 -4°; N6-C7-N8-O9 17°; C7-N8-O9-H27 -12°; C7-C10-B11-O12 18°; C10-B11-O12-H28 180°; hydrogen bond N8-H···O12 2.10 Å; hydrogen bond O9-H···N6 1.88 Å	1.97
3	C1-Si2-C5-N6 -123°; N6-C7-N8-O9 -142°; C7-N8-O9-H27 -107°; C7-C10-B11-O12 -143°; C10-B11-O12-H28 9°; hydrogen bond O9-H···O13 2.15 Å	2.63
4	C1-Si2-C5-N6 0°; N6-C7-N8-O9 18°; C7-N8-O9-H27 -14°; C7-C10-B11-O12 9°; C10-B11-O12-H28 -180°; hydrogen bond N8-H···O12 2.12 Å; hydrogen bond O9-H···N6 1.88 Å	3.52
5	C1-Si2-C5-N6 -173°; N6-C7-N8-O9 -18°; C7-N8-O9-H27 13°; C7-C10-B11-O12 173°; C10-B11-O12-H28 178°; hydrogen bond N8-H···O13 2.12 Å; hydrogen bond O9-H···N6 1.88 Å	4.11

**C[Si](C)(C)c1nc2cc(Cc3c[nH]c4c3CCO4)ccc2s1**

conformer	shape	energy above the lowest (kcal/mol)
1	C1-Si2-C5-N6 -174°; C8-C9-C10-C11 -114°; C9-C10-C11-C12 -127°	0.00
2	C1-Si2-C5-N6 -175°; C8-C9-C10-C11 -130°; C9-C10-C11-C12 -125°	0.01
3	C1-Si2-C5-N6 -163°; C8-C9-C10-C11 -111°; C9-C10-C11-C12 -134°	0.07
4	C1-Si2-C5-N6 -71°; C8-C9-C10-C11 -128°; C9-C10-C11-C12 -129°	0.16
5	C1-Si2-C5-N6 138°; C8-C9-C10-C11 -124°; C9-C10-C11-C12 -134°	0.31

**C[Si](C)(C)c1nc2nc[nH]c2cc1NCc1[nH]cc2ccccc12**

conformer	shape	energy above the lowest (kcal/mol)
1	C1-Si2-C5-N6 -128°; C12-C13-N14-C15 11°; C13-N14-C15-C16 -76°; N14-C15-C16-N17 -29°	0.00
2	C1-Si2-C5-N6 -137°; C12-C13-N14-C15 12°; C13-N14-C15-C16 175°; N14-C15-C16-N17 52°	1.74
3	C1-Si2-C5-N6 -121°; C12-C13-N14-C15 -25°; C13-N14-C15-C16 -50°; N14-C15-C16-N17 -38°	1.84
4	C1-Si2-C5-N6 -110°; C12-C13-N14-C15 7°; C13-N14-C15-C16 -177°; N14-C15-C16-N17 46°	2.02

**C[Si](C)(C)c1ncc(C(=O)C#N)s1**

conformer	shape	energy above the lowest (kcal/mol)
1	C1-Si2-C5-N6 -168°; C7-C8-C9-O10 180°	0.00
2	C1-Si2-C5-N6 -57°; C7-C8-C9-O10 0°	1.38

**C[Si](C)(C)c1ncc(CCc2ccc(F)c(C(F)F)c2)cn1**

conformer	shape	energy above the lowest (kcal/mol)
1	C1-Si2-C5-N6 -107°; C7-C8-C9-C10 -81°; C8-C9-C10-C11 -58°; C9-C10-C11-C12 -84°; C14-C16-C17-F18 -83°	0.00
2	C1-Si2-C5-N6 172°; C7-C8-C9-C10 -78°; C8-C9-C10-C11 -55°; C9-C10-C11-C12 -84°; C14-C16-C17-F18 -153°	0.16
3	C1-Si2-C5-N6 -157°; C7-C8-C9-C10 -90°; C8-C9-C10-C11 61°; C9-C10-C11-C12 -96°; C14-C16-C17-F18 -160°	0.50
4	C1-Si2-C5-N6 -24°; C7-C8-C9-C10 -92°; C8-C9-C10-C11 61°; C9-C10-C11-C12 -96°; C14-C16-C17-F18 -159°	0.50
5	C1-Si2-C5-N6 -156°; C7-C8-C9-C10 -91°; C8-C9-C10-C11 60°; C9-C10-C11-C12 -97°; C14-C16-C17-F18 -100°	0.52